Calculated geometry (gas phase, Å, at the energy minimum):

O/N=C\c1ccc2ncncc2c1, C9H7N3O

Rotational constants (GHz): 1.969, 0.509, 0.405

20
O/N=C\c1ccc2ncncc2c1 C9H7N3O
C -1.951 -0.521 1.296
H -2.689 0.270 1.213
C 0.178 -1.482 0.768
C -1.308 -2.527 2.126
H -1.101 1.505 -0.307
H -1.568 -3.374 2.747
N -0.134 -2.556 1.546
H 2.296 1.686 -2.137
N -2.255 -1.552 2.046
C 1.730 -0.351 -0.674
C -0.393 0.700 -0.203
H 2.112 -2.257 0.233
H 2.685 -0.313 -1.182
O -0.495 3.141 -1.572
N 0.781 2.927 -2.093
C 1.425 -1.433 0.105
C 1.307 1.820 -1.715
C -0.721 -0.410 0.606
C 0.829 0.740 -0.847
H -0.726 3.990 -1.956

CC/C=C(\O)CC(C)C, C8H16O

Rotational constants (GHz): 3.030, 0.772, 0.707

25
CC/C=C(\O)CC(C)C C8H16O
H -0.141 -2.620 -2.921
C 0.654 1.538 0.177
H 1.139 -3.007 -1.770
H -0.443 -3.768 -1.615
C 0.220 2.719 0.991
C 0.073 2.381 2.475
H 1.008 1.985 2.869
H 0.951 3.522 0.876
H -1.459 -1.551 -1.105
H -0.628 -2.957 0.775
C 0.065 -2.839 -1.873
C -0.124 -2.033 0.493
H -0.197 3.261 3.058
H -0.694 1.621 2.622
H 0.133 -0.220 -2.442
H 1.689 1.234 0.256
H -0.721 3.136 0.620
C -0.386 -1.700 -0.970
H 1.397 -0.516 -1.249
C 0.319 -0.402 -1.380
C -0.132 0.793 -0.608
H 0.946 -2.166 0.668
H -1.726 1.801 -0.296
H -0.473 -1.238 1.152
O -1.469 1.026 -0.801

CC(=O)N[C@@H]1CN[C@@H](CCC[C@H]2CCCCC[C@@H]2NC(C)=O)C1, C18H33N3O2

Rotational constants (GHz): 0.353, 0.168, 0.145

56
CC(=O)N[C@@H]1CN[C@@H](CCC[C@H]2CCCCC[C@@H]2NC(C)=O)C1 C18H33N3O2
H 1.366 -4.335 2.520
C 3.715 1.468 0.410
N 0.872 -3.395 0.690
H 4.063 2.063 -0.431
H 0.993 2.990 -2.866
C -1.088 -2.604 1.741
H 0.977 -0.777 2.689
H 0.497 -4.314 0.480
H -1.623 -3.556 1.675
H -0.101 -2.469 -1.617
H -2.293 -1.592 -2.147
C -0.876 -2.561 -0.852
H -1.652 0.816 -4.495
H -0.358 -3.192 3.721
H 0.721 1.146 3.699
C -0.384 -0.656 4.197
H -0.826 1.391 4.552
C -0.039 3.325 -2.726
C -0.293 0.393 -2.876
C -1.354 1.267 -3.547
H 2.038 2.418 -1.248
C -0.301 0.408 -1.341
N 1.531 1.880 -0.570
H 3.992 1.962 1.338
H -0.230 3.844 -0.640
C -0.910 2.707 -3.821
H -0.269 1.691 0.351
H -1.511 -0.035 0.353
H 4.201 0.496 0.392
H -2.868 -1.811 -0.513
C -0.020 -2.654 2.839
C -0.501 3.018 -1.299
H -0.434 -0.643 -3.187
H 0.250 -1.436 0.572
C 2.223 1.256 0.407
O -1.315 -1.174 4.797
H 2.082 -2.744 2.291
H -1.291 -3.569 -0.951
C -0.214 -2.423 0.502
H -2.440 0.563 -0.994
H -0.014 4.405 -2.873
H -1.798 3.327 -3.962
H 0.481 -0.286 -1.028
C 0.082 1.747 -0.680
C -1.611 -0.101 -0.733
N 0.350 -1.317 3.268
H -2.254 1.274 -2.931
O 1.673 0.561 1.256
C 0.057 0.763 4.471
H 0.702 0.672 -3.237
C 1.180 -3.336 2.131
C -1.988 -1.537 -1.100
H 0.572 0.785 5.430
H -1.810 -1.810 1.928
H -1.591 2.949 -1.272
H -0.357 2.744 -4.762

CS(=O)(=O)[C@@H]1C[C@@H](CO)CS[C@H]2NCOC[C@@H]21, C10H19NO4S2

Rotational constants (GHz): 0.488, 0.378, 0.246

36
CS(=O)(=O)[C@@H]1C[C@@H](CO)CS[C@H]2NCOC[C@@H]21 C10H19NO4S2
C -0.476 0.914 -0.700
C 1.635 -1.656 0.484
O -2.210 -2.195 0.962
C -0.817 2.156 0.139
C 0.932 1.135 -1.254
H -1.605 -0.232 2.883
H -0.435 2.057 1.157
H -3.359 -0.275 2.578
H 1.594 1.384 -0.415
C -2.396 0.061 2.199
H 0.518 -2.893 -0.912
H -0.555 -1.186 -0.769
H 0.953 0.169 1.436
S -2.208 -0.785 0.658
H -1.901 2.295 0.175
S 1.679 -0.316 -2.046
H 1.769 2.623 -2.343
C 0.524 -0.755 1.042
C -0.105 3.227 -1.804
O 0.334 -3.659 1.010
C 1.091 -3.006 0.014
H 3.206 -1.746 -0.985
H 2.297 -1.871 1.329
H -1.091 2.995 -2.213
H 1.937 -3.653 -0.217
N 0.852 2.217 -2.222
C 2.510 -1.006 -0.587
C -0.576 -0.429 0.021
O -3.177 -0.259 -0.259
H -0.571 -3.328 0.981
O -0.197 3.321 -0.394
H -2.411 1.133 2.034
H -1.159 0.861 -1.549
H 3.110 -0.206 -0.150
H 0.211 4.198 -2.173
H 0.098 -1.291 1.890